# Tautomers (calculated, gas phase, 298.15 K, ±1.9 kJ/mol)

| tautomer A | tautomer B | ΔH (A to B) (kJ/mol) | ΔG (A to B) (kJ/mol) |
| --- | --- | --- | --- |
| CC(CC1CC1)OC(=O)CC(F)(F)F | CC(CC1CC1)OC(O)=CC(F)(F)F | 97.0 | 97.2 |
| CC(C)(C)c1cc(S)no1 | CC(C)(C)c1cc(=S)[nH]o1 | 37.2 | 38.7 |
| CC(C)c1ccc(O)nn1 | CC(C)c1ccc(=O)[nH]n1 | -25.5 | -26.0 |